Conformers of OCCc1cscn1, computed (isolated molecules, atoms numbered as in the SMILES, hydrogens last, machine-learned potential, ±0.4 kJ/mol)

conformer	shape	ΔE (kJ/mol)
1	H9-O1-C2-C3 51°; O1-C2-C3-C4 -70°; C2-C3-C4-C5 -132°; hydrogen bond O1-H···N8 2.06 Å	0.0
2	H9-O1-C2-C3 -62°; O1-C2-C3-C4 64°; C2-C3-C4-C5 -108°	6.3